Enthalpies of isomers of C7H16BNO2S, computed (isolated molecules, 298.15 K, machine-learned potential, ±0.5 kcal/mol):

isomer: relative enthalpy (kcal/mol)
C[C@]1(S)CCC[C@H]1B(O)OCN: 8.7
CN(CSB(O)O)C1CCCC1: 0.0